Heats of reaction, computed (isolated molecules, 298.15 K, machine-learned potential, ±0.6 kcal/mol)

reaction: type | heat of reaction (kcal/mol) | Gibbs energy of reaction (kcal/mol) | log10 K
- NCc1ccc(N)s1 + O[N+](=O)[O-] ⇌ NCc1cc([N+](=O)[O-])c(N)s1 + O: nitration of the aromatic ring with nitric acid | -36.1 | -33.9 | 24.9
- NCc1ccc(N)s1 + ClCl ⇌ Nc1ccc(C(N)Cl)s1 + Cl: chlorination of a saturated carbon | -34.4 | -33.3 | 24.4